**Computed reaction enthalpies from bond strengths (gas phase, 298.15 K, bond dissociation enthalpies in kJ/mol, from a machine-learned potential, ±2 kJ/mol)**

CC(C)(C)c1ccc(C=O)cc1 + ClCl → O=Cc1ccc(Cl)cc1 + CC(C)(C)Cl
Broken: C-C in CC(C)(C)c1ccc(C=O)cc1 413.4, Cl-Cl in ClCl 242.0
Formed: C-Cl in O=Cc1ccc(Cl)cc1 404.9, C-Cl in CC(C)(C)Cl 357.3
ΔH = 655.4 - 762.2 = -106.8 kJ/mol

NCc1cccc(C(=O)CBr)c1 + CCl → C + NCc1cccc(C(=O)CBr)c1Cl
Broken: H-C in NCc1cccc(C(=O)CBr)c1 468.4, C-Cl in CCl 349.7
Formed: H-C in C 438.0, C-Cl in NCc1cccc(C(=O)CBr)c1Cl 386.9
ΔH = 818.1 - 824.9 = -6.8 kJ/mol

CC(=O)c1ccc(C(N)=O)nn1 + S → NS + CC(=O)c1ccc(C=O)nn1
Broken: N-C in CC(=O)c1ccc(C(N)=O)nn1 445.5, S-H in S 380.5
Formed: N-S in NS 278.6, C-H in CC(=O)c1ccc(C=O)nn1 394.1
ΔH = 826.0 - 672.7 = 153.3 kJ/mol